Conformers of COc1ccc(NC(=O)[C@@]23CC[C@@]2(C#CB(O)O)CCO3)nn1, computed (isolated molecules, atoms numbered as in the SMILES, hydrogens last, machine-learned potential, ±0.4 kJ/mol)

conformer	shape	relative energy (kJ/mol)
1	C1-O2-C3-C4 -180°; C5-C6-N7-C8 5°; C6-N7-C8-O9 1°; N7-C8-C10-C11 124°; C15-B16-O17-H34 0°	0.00
2	C1-O2-C3-C4 180°; C5-C6-N7-C8 5°; C6-N7-C8-O9 -1°; N7-C8-C10-C11 124°; C15-B16-O17-H34 0°	0.74
3	C1-O2-C3-C4 -180°; C5-C6-N7-C8 8°; C6-N7-C8-O9 -1°; N7-C8-C10-C11 124°; C15-B16-O17-H34 0°	3.92
4	C1-O2-C3-C4 179°; C5-C6-N7-C8 2°; C6-N7-C8-O9 1°; N7-C8-C10-C11 123°; C15-B16-O17-H34 -179°	15.79